# Reaction energies (calculated, isolated molecules, 298.15 K, ±0.6 kcal/mol)

reaction: reaction enthalpy (kcal/mol)
CC1CC(NO)CO1 + chlorine (ClCl) → ONC1COC(CCl)C1 + hydrogen chloride (Cl): -27.2
CC1CC(NO)CO1 + chlorine (ClCl) → CC1CC(NO)C(Cl)O1 + hydrogen chloride (Cl): -34.4
NC(=O)C1C=COC1 + hydrogen bromide (Br) → NC(=O)C1COCC1Br: -12.1
NC(=O)C1C=COC1 + water (O) → ammonia (N) + O=C(O)C1C=COC1: 1.6
C=CC(OC)OC#N + methane (C) → ethylene (C=C) + COC(C)OC#N: 1.8
C=CC(OC)OC#N + bromine (BrBr) → COC(OC#N)C(Br)CBr: -27.4
OCc1cccnc1S + chlorine (ClCl) → OCc1c(Cl)ccnc1S + hydrogen chloride (Cl): -27.9
OCc1cccnc1S + methane (C) → methanol (CO) + Cc1cccnc1S: 3.8
Fc1ncccn1 + nitric acid (O[N+](=O)[O-]) → O=[N+]([O-])c1ccnc(F)n1 + water (O): -24.7
Fc1ncccn1 + chlorine (ClCl) → Fc1ncc(Cl)cn1 + hydrogen chloride (Cl): -26.3
CS(=O)C=NO + hydrogen ([H][H]) → CS(=O)CNO: -20.7
CS(=O)C=NO + chlorine (ClCl) → O=S(C=NO)CCl + hydrogen chloride (Cl): -23.8